Calculated reaction enthalpies from bond strengths (isolated molecules, 298.15 K, bond dissociation enthalpies in kJ/mol, from a machine-learned potential, ±2 kJ/mol)

OCOc1cccc(Cc2ccccc2)c1 + hydrogen sulfide (S) → OCS + Oc1cccc(Cc2ccccc2)c1; broken C-O in OCOc1cccc(Cc2ccccc2)c1 290.2, S-H in hydrogen sulfide (S) 380.5; formed C-S in OCS 304.6, O-H in Oc1cccc(Cc2ccccc2)c1 365.0; ΔH 670.7 - 669.6 = 1.1 kJ/mol

O=[N+]([O-])C1CSC1F + chlorine (ClCl) → hydrogen chloride (Cl) + O=[N+]([O-])C1C(F)SC1Cl; broken H-C in O=[N+]([O-])C1CSC1F 396.6, Cl-Cl in chlorine (ClCl) 242.0; formed H-Cl in hydrogen chloride (Cl) 431.1, C-Cl in O=[N+]([O-])C1C(F)SC1Cl 318.5; ΔH 638.6 - 749.6 = -111.0 kJ/mol

CC(C)n1ccnc1Cl + chloromethane (CCl) → methane (C) + CC(C)n1cc(Cl)nc1Cl; broken H-C in CC(C)n1ccnc1Cl 492.1, C-Cl in chloromethane (CCl) 349.7; formed H-C in methane (C) 438.0, C-Cl in CC(C)n1cc(Cl)nc1Cl 418.3; ΔH 841.8 - 856.3 = -14.5 kJ/mol

CC(=O)CC#CCN(C)C + hydrogen ([H][H]) → CC#CCN(C)C + acetaldehyde (CC=O); broken C-C in CC(=O)CC#CCN(C)C 299.1, H-H in hydrogen ([H][H]) 435.4; formed C-H in CC#CCN(C)C 380.3, C-H in acetaldehyde (CC=O) 372.9; ΔH 734.5 - 753.2 = -18.7 kJ/mol

O=C1OC(Br)CC1Br + hydrogen bromide (Br) → bromine (BrBr) + O=C1CCC(Br)O1; broken Br-C in O=C1OC(Br)CC1Br 256.0, Br-H in hydrogen bromide (Br) 364.7; formed Br-Br in bromine (BrBr) 192.5, C-H in O=C1CCC(Br)O1 401.7; ΔH 620.7 - 594.2 = 26.5 kJ/mol